# Reaction enthalpies from bond strengths, calculated (gas phase, 298.15 K, bond dissociation enthalpies in kcal/mol, machine-learned potential, ±0.5 kcal/mol)

CN(C)CCN=[N+]=[N-] + Br (hydrogen bromide) -> CN(C)CC(Br)N=[N+]=[N-] + [H][H] (hydrogen)
Broken: C-H in CN(C)CCN=[N+]=[N-] 89.9, Br-H in Br (hydrogen bromide) 87.2
Formed: C-Br in CN(C)CC(Br)N=[N+]=[N-] 60.8, H-H in [H][H] (hydrogen) 104.1
ΔH = 177.1 - 164.9 = 12.2 kcal/mol

COc1ccc(CCN=[N+]=[N-])cc1 + ClCl (chlorine) -> Cl (hydrogen chloride) + COc1ccc(CCN=[N+]=[N-])c(Cl)c1
Broken: H-C in COc1ccc(CCN=[N+]=[N-])cc1 112.3, Cl-Cl in ClCl (chlorine) 57.8
Formed: H-Cl in Cl (hydrogen chloride) 103.0, C-Cl in COc1ccc(CCN=[N+]=[N-])c(Cl)c1 97.4
ΔH = 170.1 - 200.4 = -30.3 kcal/mol